## Computed bond dissociation enthalpies (gas phase, 298.15 K, some bonds left out, machine-learned potential, ±0.5 kcal/mol)

### NC(=O)PCC(=O)O

bond  radicals formed                          bond dissociation enthalpy (kcal/mol)
O-H   NC(=O)PCC([O])=O + hydrogen atom ([H])   109.4
C-O   NC(=O)PC[C]=O + hydroxyl radical ([OH])  108.9
C-N   amino radical ([NH2]) + O=[C]PCC(=O)O    94.1
C-C   [CH2]PC(N)=O + O=[C]O                    89.6
C-H   NC(=O)P[CH]C(=O)O + hydrogen atom ([H])  89.0
P-H   NC(=O)[P]CC(=O)O + hydrogen atom ([H])   79.7
C-P   NC(=O)[PH] + [CH2]C(=O)O                 70.5
C-P   N[C]=O + O=C(O)C[PH]                     68.1

### NCP

bond  radicals formed                 bond dissociation enthalpy (kcal/mol)
N-H   [NH]CP + hydrogen atom ([H])    96.9
C-H   N[CH]P + hydrogen atom ([H])    87.1
P-H   NC[PH] + hydrogen atom ([H])    81.8
C-N   amino radical ([NH2]) + [CH2]P  80.3
C-P   [CH2]N + [PH2]                  62.4

### NCPCOc1ccccc1

bond  radicals formed                           bond dissociation enthalpy (kcal/mol)
C-H   NCPCOc1cc[c]cc1 + hydrogen atom ([H])     113.7
C-H   NCPCOc1[c]cccc1 + hydrogen atom ([H])     113.5
C-H   NCPCOc1c[c]ccc1 + hydrogen atom ([H])     112.5
N-H   [NH]CPCOc1ccccc1 + hydrogen atom ([H])    99.2
C-O   NCPC[O] + phenyl radical ([c]1ccccc1)     93.2
C-H   NCP[CH]Oc1ccccc1 + hydrogen atom ([H])    93.1
C-H   N[CH]PCOc1ccccc1 + hydrogen atom ([H])    88.8
P-H   NC[P]COc1ccccc1 + hydrogen atom ([H])     82.8
C-N   amino radical ([NH2]) + [CH2]PCOc1ccccc1  81.1
C-P   NC[PH] + [CH2]Oc1ccccc1                   68.9
C-P   [CH2]N + [PH]COc1ccccc1                   65.1
C-O   [CH2]PCN + phenoxy radical ([O]c1ccccc1)  60.9

### NCPO

bond  radicals formed                   bond dissociation enthalpy (kcal/mol)
N-H   [NH]CPO + hydrogen atom ([H])     98.3
O-P   NC[PH] + hydroxyl radical ([OH])  97.5
C-H   N[CH]PO + hydrogen atom ([H])     88.6
C-N   amino radical ([NH2]) + [CH2]PO   82.8
O-H   NCP[O] + hydrogen atom ([H])      82.2
P-H   NC[P]O + hydrogen atom ([H])      77.3
C-P   [CH2]N + O[PH]                    65.2

### NCPS

bond  radicals formed                   bond dissociation enthalpy (kcal/mol)
N-H   [NH]CPS + hydrogen atom ([H])     97.6
C-H   N[CH]PS + hydrogen atom ([H])     86.4
C-N   amino radical ([NH2]) + [CH2]PS   80.9
P-H   NC[P]S + hydrogen atom ([H])      76.9
S-H   NCP[S] + hydrogen atom ([H])      75.9
P-S   NC[PH] + sulfanyl radical ([SH])  70.6
C-P   [CH2]N + [PH]S                    59.7

### NCPc1ccc(N)cc1

bond  radicals formed                            bond dissociation enthalpy (kcal/mol)
C-H   NCPc1c[c]c(N)cc1 + hydrogen atom ([H])     113.1
C-H   NCPc1[c]cc(N)cc1 + hydrogen atom ([H])     112.2
C-N   NCPc1cc[c]cc1 + amino radical ([NH2])      104.8
N-H   [NH]CPc1ccc(N)cc1 + hydrogen atom ([H])    96.7
N-H   [NH]c1ccc(PCN)cc1 + hydrogen atom ([H])    91.0
C-P   NC[PH] + Nc1cc[c]cc1                       87.5
C-H   N[CH]Pc1ccc(N)cc1 + hydrogen atom ([H])    87.2
C-N   amino radical ([NH2]) + [CH2]Pc1ccc(N)cc1  80.6
P-H   NC[P]c1ccc(N)cc1 + hydrogen atom ([H])     77.8
C-P   [CH2]N + Nc1ccc([PH])cc1                   59.3

### Nc1ccc(CPC(=O)O)cc1

bond  radicals formed                               bond dissociation enthalpy (kcal/mol)
C-H   Nc1[c]cc(CPC(=O)O)cc1 + hydrogen atom ([H])   113.2
C-H   Nc1c[c]c(CPC(=O)O)cc1 + hydrogen atom ([H])   112.3
C-N   amino radical ([NH2]) + O=C(O)PCc1cc[c]cc1    104.1
C-O   Nc1ccc(CP[C]=O)cc1 + hydroxyl radical ([OH])  102.5
C-C   Nc1cc[c]cc1 + [CH2]PC(=O)O                    101.1
N-H   [NH]c1ccc(CPC(=O)O)cc1 + hydrogen atom ([H])  90.0
C-H   Nc1ccc([CH]PC(=O)O)cc1 + hydrogen atom ([H])  86.6
P-H   Nc1ccc(C[P]C(=O)O)cc1 + hydrogen atom ([H])   80.9
C-P   Nc1ccc(C[PH])cc1 + O=[C]O                     72.5
C-P   [CH2]c1ccc(N)cc1 + O=C(O)[PH]                 62.5

### Nc1ccc(CPC(F)F)cc1

bond  radicals formed                              bond dissociation enthalpy (kcal/mol)
C-F   Nc1ccc(CP[CH]F)cc1 + fluorine atom ([F])     113.8
C-H   Nc1[c]cc(CPC(F)F)cc1 + hydrogen atom ([H])   113.3
C-H   Nc1c[c]c(CPC(F)F)cc1 + hydrogen atom ([H])   112.5
C-N   amino radical ([NH2]) + FC(F)PCc1cc[c]cc1    104.4
C-C   Nc1cc[c]cc1 + [CH2]PC(F)F                    101.2
C-H   Nc1ccc(CP[C](F)F)cc1 + hydrogen atom ([H])   96.9
N-H   [NH]c1ccc(CPC(F)F)cc1 + hydrogen atom ([H])  90.6
C-H   Nc1ccc([CH]PC(F)F)cc1 + hydrogen atom ([H])  86.4
P-H   Nc1ccc(C[P]C(F)F)cc1 + hydrogen atom ([H])   81.6
C-P   Nc1ccc(C[PH])cc1 + F[CH]F                    71.4
C-P   [CH2]c1ccc(N)cc1 + FC(F)[PH]                 62.1